Conformers of OCCCc1cccc(-c2ccco2)c1, calculated (gas phase, atoms numbered as in the SMILES, hydrogens last, ±0.004 eV)

| conformer | shape | relative energy (eV) |
| --- | --- | --- |
| 1 | H16-O1-C2-C3 -176°; O1-C2-C3-C4 60°; C2-C3-C4-C5 60°; C3-C4-C5-C6 80°; C8-C9-C10-C11 5° | 0.000 |
| 2 | H16-O1-C2-C3 66°; O1-C2-C3-C4 57°; C2-C3-C4-C5 61°; C3-C4-C5-C6 85°; C8-C9-C10-C11 -174° | 0.002 |
| 3 | H16-O1-C2-C3 -66°; O1-C2-C3-C4 -58°; C2-C3-C4-C5 -62°; C3-C4-C5-C6 95°; C8-C9-C10-C11 -179° | 0.016 |
| 4 | H16-O1-C2-C3 180°; O1-C2-C3-C4 62°; C2-C3-C4-C5 179°; C3-C4-C5-C6 85°; C8-C9-C10-C11 178° | 0.032 |
| 5 | H16-O1-C2-C3 67°; O1-C2-C3-C4 61°; C2-C3-C4-C5 -179°; C3-C4-C5-C6 93°; C8-C9-C10-C11 2° | 0.039 |